Isomers of C10H9FO, calculated (gas phase, 298.15 K, ±0.2 kcal/mol)

isomer                ΔH relative to the lowest isomer listed (kcal/mol)
O=CC/C=C\c1cccc(F)c1  1.7
O=CC/C=C/c1cccc(F)c1  0.0